Computed tautomeric equilibria (isolated molecules, 298.15 K, ±0.03 eV)

tautomer A: tautomer B, ΔH (A to B) (eV), ΔG (A to B) (eV), B at equilibrium (%)
O=[N+]([O-])CCc1cccc(-c2ccccc2)c1: [O-][N+](O)=CCc1cccc(-c2ccccc2)c1, 0.524, 0.517, <1
O=[N+]([O-])CCc1cccc(C(F)(F)F)c1: [O-][N+](O)=CCc1cccc(C(F)(F)F)c1, 0.505, 0.495, <1